Computed conformers (isolated molecules, atoms numbered as in the SMILES, hydrogens last, ±0.004 eV)

O=C(Oc1cccnc1)c1ccncc1:

conformer	shape	relative energy (eV)
1	O1-C2-O3-C4 -2°; C2-O3-C4-C5 55°; O1-C2-C10-C11 -180°	0.000
2	O1-C2-O3-C4 1°; C2-O3-C4-C5 -114°; O1-C2-C10-C11 -178°	0.013
3	O1-C2-O3-C4 1°; C2-O3-C4-C5 -3°; O1-C2-C10-C11 1°	0.043

C[Si](C)(C)[C@@H]1NC[C@@H]2SCN(C(F)F)[C@H]21:

conformer	shape	relative energy (eV)
1	C1-Si2-C5-N6 -55°; C10-N11-C12-F13 -63°	0.000
2	C1-Si2-C5-N6 177°; C10-N11-C12-F13 -167°	0.020
3	C1-Si2-C5-N6 -170°; C10-N11-C12-F13 165°	0.056
4	C1-Si2-C5-N6 -154°; C10-N11-C12-F13 -69°	0.074
5	C1-Si2-C5-N6 59°; C10-N11-C12-F13 169°	0.192

C[Si](C)(C)[C@@H]1NC[C@H]2SCN(C(F)F)[C@@H]12:

conformer	shape	relative energy (eV)
1	C1-Si2-C5-N6 58°; C10-N11-C12-F13 165°	0.000
2	C1-Si2-C5-N6 -62°; C10-N11-C12-F13 61°	0.036
3	C1-Si2-C5-N6 -69°; C10-N11-C12-F13 -56°	0.044
4	C1-Si2-C5-N6 65°; C10-N11-C12-F13 -58°	0.106
5	C1-Si2-C5-N6 -55°; C10-N11-C12-F13 59°	0.111